## Tautomeric equilibria, computed (gas phase, 298.15 K, machine-learned potential, ±0.016 eV)

tautomer A	tautomer B	ΔH (A to B) (eV)	ΔG (A to B) (eV)
C=CC=C(O)NCO	C=CCC(=O)NCO	-0.909	-0.912
C=CCC(O)=NCO	C=CCC(=O)NCO	-0.643	-0.645
C#CC1=COCC1=O	C#Cc1cocc1O	0.141	0.145
C=CC(O)=CC#N	C=CC(=O)CC#N	-0.031	-0.054